## Conformers of CC(C)[C@H]1CCC[C@H](N)N1, computed (isolated molecules, atoms numbered as in the SMILES, hydrogens last, from a machine-learned potential, ±0.1 kcal/mol)

conformer,shape,energy above the lowest (kcal/mol)
1,C1-C2-C4-C5 180°; C7-C8-N9-H26 179°; C2 on C4 equatorial; N9 on C8 axial,0.00
2,C1-C2-C4-C5 180°; C7-C8-N9-H26 56°; C2 on C4 equatorial; N9 on C8 axial,0.36
3,C1-C2-C4-C5 176°; C7-C8-N9-H26 57°,3.67
4,C1-C2-C4-C5 178°; C7-C8-N9-H26 -58°,5.05
5,C1-C2-C4-C5 61°; C7-C8-N9-H26 174°,5.16